Heats of reaction (calculated, isolated molecules, 298.15 K, ±0.6 kcal/mol):

reaction	type	ΔH (kcal/mol)	ΔG (kcal/mol)
N#CC1CCCCC1c1ccccc1 + O → NC(=O)C1CCCCC1c1ccccc1	addition of water to the C≡N bond	-18.1	-6.7
N#CC1CCCCC1c1ccccc1 + O[N+](=O)[O-] → N#CC1CCCCC1c1ccc([N+](=O)[O-])cc1 + O	nitration of the aromatic ring with nitric acid	-30.5	-29.0
N#CC1CCCCC1c1ccccc1 + O[N+](=O)[O-] → N#CC1CCCCC1c1cccc([N+](=O)[O-])c1 + O	nitration of the aromatic ring with nitric acid	-30.8	-29.0
N#CC1CCCCC1c1ccccc1 + ClCl → N#CC1CCCCC1c1cccc(Cl)c1 + Cl	chlorination of the aromatic ring	-29.6	-28.7
C[Si](C)(C)c1cc(C(F)F)n[nH]1 + ClCl → C[Si](C)(C)c1[nH]nc(C(F)F)c1Cl + Cl	chlorination of the aromatic ring	-26.4	-25.5
C[Si](C)(C)c1cc(C(F)F)n[nH]1 + O[N+](=O)[O-] → C[Si](C)(C)c1[nH]nc(C(F)F)c1[N+](=O)[O-] + O	nitration of the aromatic ring with nitric acid	-27.3	-24.9
C[Si](C)(C)c1cc(C(F)F)n[nH]1 + ClCl → C[Si](C)(C)c1cc(C(F)(F)Cl)n[nH]1 + Cl	chlorination of a saturated carbon	-27.7	-26.5
COC(=O)OCCO + C → CCOC(=O)OC + CO	exchange of groups with methane	5.6	3.0
COC(=O)OCCO + ClCl → COC(=O)OCC(O)Cl + Cl	chlorination of a saturated carbon	-33.7	-32.8
COC(=O)OCCO → C=COC(=O)OC + O	loss of water	9.0	-2.6
COC(=O)OCCO + ClCl → COC(=O)OC(Cl)CO + Cl	chlorination of a saturated carbon	-30.3	-30.1
CC(=O)C=C(O)CO + C#N → CC(O)(C#N)C=C(O)CO	addition of hydrogen cyanide to the carbonyl group	1.4	12.7
CC(=O)C=C(O)CO + O → CC(=O)CC(O)(O)CO	addition of water to the C=C bond	-8.8	3.1
CC(=O)C=C(O)CO + ClCl → CC(=O)C=C(O)C(O)Cl + Cl	chlorination of a saturated carbon	-31.6	-30.8
CC(=O)C=C(O)CO + O → CC(O)(O)C=C(O)CO	hydration of the carbonyl group	4.0	15.8
Nc1cscc1C(=O)O + CN → CNC(=O)c1cscc1N + O	condensation of the acid with methylamine	-5.9	-5.4
Nc1cscc1C(=O)O + O[N+](=O)[O-] → Nc1c(C(=O)O)csc1[N+](=O)[O-] + O	nitration of the aromatic ring with nitric acid	-32.8	-31.2
Nc1cscc1C(=O)O + C → Cc1cscc1N + O=CO	exchange of groups with methane	12.6	10.0
Nc1cscc1C(=O)O → Nc1ccsc1 + O=C=O	loss of carbon dioxide	-0.6	-11.8
COCC1C=CCOO1 + Cl → COCC1OOCCC1Cl	addition of hydrogen chloride to the C=C bond	-16.7	-5.5
COCC1C=CCOO1 + Cl → COCC1CC(Cl)COO1	addition of hydrogen chloride to the C=C bond	-16.4	-5.6
COCC1C=CCOO1 + C → CC1C=CCOO1 + COC	exchange of groups with methane	3.9	2.6
COCC1C=CCOO1 + O → COCC1OOCCC1O	addition of water to the C=C bond	-12.4	0.0